# Proton affinities (computed, gas phase, 298.15 K, machine-learned potential, ±0.03 eV)

## COc1cc(N(C)C)nc(CN)n1

ion formed                  atom  proton affinity (eV)
COc1cc(N(C)C)nc(CN)[nH+]1   N     10.500
COc1cc(N(C)C)[nH+]c(CN)n1   N     10.410
COc1cc(N(C)C)nc(C[NH3+])n1  N     10.062
COc1cc([NH+](C)C)nc(CN)n1   N     9.499
C[OH+]c1cc(N(C)C)nc(CN)n1   O     8.237

## N#CCC1C(=O)NC(=O)C1Cc1ccccc1

ion formed                        atom  proton affinity (eV)
N#CCC1C(=O)NC(=[OH+])C1Cc1ccccc1  O     8.697
N#CCC1C(=[OH+])NC(=O)C1Cc1ccccc1  O     8.598
[NH+]#CCC1C(=O)NC(=O)C1Cc1ccccc1  N     8.394

## ClC1COC(C2CC2)C1

ion formed            atom  proton affinity (eV)
ClC1C[OH+]C(C2CC2)C1  O     8.674

## CN(C)c1ccc2cccc(C(N)=O)c2c1

ion formed                       atom  proton affinity (eV)
C[NH+](C)c1ccc2cccc(C(N)=O)c2c1  N     9.937
CN(C)c1ccc2cccc(C(N)=[OH+])c2c1  O     9.668

## CC(=O)Nc1cc(C(N)=O)ccc1[N+](=O)[O-]

ion formed                               atom  proton affinity (eV)
CC(=O)Nc1cc(C(N)=[OH+])ccc1[N+](=O)[O-]  O     9.036
CC(=[OH+])Nc1cc(C(N)=O)ccc1[N+](=O)[O-]  O     8.966

## CN(c1ncccc1NCC(=O)O)C12NCSC1CCCS2

ion formed                              atom  proton affinity (eV)
CN(c1[nH+]cccc1NCC(=O)O)C12NCSC1CCCS2   N     10.458
CN(c1ncccc1NCC(=O)O)C12[NH2+]CSC1CCCS2  N     10.254
C[NH+](c1ncccc1NCC(=O)O)C12NCSC1CCCS2   N     10.113
CN(c1ncccc1[NH2+]CC(=O)O)C12NCSC1CCCS2  N     9.869